**Enthalpies of isomers, calculated (isolated molecules, 298.15 K)**

C12H12FNOS (±0.7 kcal/mol):

isomer,ΔH relative to the lowest isomer listed (kcal/mol)
N[C@@](O)(Cc1cccs1)c1ccc(F)cc1,0.0
N[C@@](O)(Cc1ccc(F)cc1)c1cccs1,0.3

C15H24F4N3OP (±0.3 kcal/mol):

isomer,ΔH relative to the lowest isomer listed (kcal/mol)
CC(C)[C@@H]1C[C@@H](P(C)C)[C@@](F)(Cc2nc[nH]n2)C[C@H]1OC(F)(F)F,0.0
CC(C)[C@@H]1C[C@@H](P(C)C)[C@@](F)(Cc2nc[nH]n2)C[C@@H]1OC(F)(F)F,2.1
CC(C)[C@@H]1C[C@@H](P(C)C)[C@](F)(Cc2nc[nH]n2)C[C@@H]1OC(F)(F)F,2.5

C10H14O2Si (±0.2 kcal/mol):

isomer,ΔH relative to the lowest isomer listed (kcal/mol)
COc1ccc(/C=C/OC[SiH3])cc1,0.0
COc1ccc(/C=C\OC[SiH3])cc1,0.3

C6H11N3O (±0.5 kcal/mol):

isomer,ΔH relative to the lowest isomer listed (kcal/mol)
CC(C)NC(=O)NCC#N,0.0
C[C@@H](N)C(=O)NCCC#N,0.8
CC[C@@H](N)C(=O)NCC#N,6.6
CCCNC(=O)[C@@H](N)C#N,8.2
CC#CCNC(=O)C(N)N,36.5
CC#C[C@@H](N)C(=O)NCN,38.5
C#CCNC(=O)[C@@H](N)CN,42.2
CC#CNC(=O)NN(C)C,63.8

C14H16O2 (±0.3 kcal/mol):

isomer,ΔH relative to the lowest isomer listed (kcal/mol)
C=C/C=C(\Cc1ccccc1)C(=O)COC,0.0
C=C/C=C(/Cc1ccccc1)C(=O)COC,2.9

C11H17N (±0.2 kcal/mol):

isomer,ΔH relative to the lowest isomer listed (kcal/mol)
C=CC/C=C/C=C/C=C/N(C)C,0.0
C=CC/C=C/C=C\C=C\N(C)C,1.0
C=CC/C=C/C=C/C=C\N(C)C,4.4
C=CC/C=C/C=C\C=C/N(C)C,5.9